Tautomeric equilibria (computed, gas phase, 298.15 K, ±0.3 kcal/mol):

| tautomer A | tautomer B | ΔH (A to B) (kcal/mol) | ΔG (A to B) (kcal/mol) |
| --- | --- | --- | --- |
| O=c1cc(F)o[nH]1 | Oc1cc(F)on1 | -3.2 | -3.1 |